Distorted molecules, computed positions (Å), displacements from the relaxed shape (Å), forces (eV/Å, ±0.009) and work on the way back, half of force times distance (eV). Atoms in the order of the SMILES, hydrogens last

COc1ccc(/N=C/C=C/F)cc1:

23
positions, displacements, forces, work
C 2.312 -3.660 -1.339 -0.130 -0.076 0.021 11.066 3.986 5.262 0.816
O 1.740 -3.228 -0.212 -0.071 -0.084 -0.038 -2.208 1.627 4.068 0.067
C 1.027 -1.941 -0.155 -0.035 0.071 0.107 5.339 -6.241 -6.484 0.662
C 0.926 -1.312 -1.336 0.039 -0.042 0.091 -0.756 3.432 -3.938 0.266
C 0.168 -0.096 -1.355 0.082 0.036 0.049 -0.931 -0.635 -0.424 0.060
C -0.577 0.329 -0.255 -0.058 0.033 -0.026 4.685 -4.189 2.775 0.241
N -1.182 1.489 -0.127 0.128 0.026 0.156 -0.863 -9.660 -14.678 1.326
C -1.289 2.229 0.674 0.019 -0.016 -0.054 -0.168 12.174 17.168 0.563
C -2.129 3.442 0.780 0.002 0.003 0.036 -0.725 -1.135 -2.990 0.056
C -2.081 4.279 1.798 0.025 0.022 0.006 0.425 0.944 0.122 -0.016
F -2.761 5.452 1.786 0.087 0.086 -0.049 0.316 -0.885 0.255 0.031
C -0.254 -0.480 0.981 0.098 -0.011 0.049 -3.927 3.812 -1.190 0.243
C 0.494 -1.595 0.947 0.066 0.016 0.032 -2.881 0.540 6.166 -0.008
H 1.728 -3.840 -2.002 0.019 -0.022 0.132 -6.908 -2.420 -8.272 0.585
H 3.112 -2.833 -1.671 -0.029 0.003 0.067 -1.749 -1.134 -0.140 -0.019
H 3.111 -4.428 -1.188 0.125 0.056 -0.095 -1.436 -0.144 0.512 0.118
H 1.345 -1.549 -2.409 -0.010 0.018 -0.056 -0.573 -0.129 2.810 0.077
H -0.018 0.411 -2.290 0.050 -0.033 0.015 0.340 0.123 -0.176 -0.005
H -0.698 2.123 1.742 -0.017 0.066 0.136 -0.588 -0.036 -1.614 0.106
H -2.728 3.507 -0.175 0.028 -0.140 -0.063 0.269 0.744 1.434 0.093
H -1.378 4.167 2.636 0.132 0.049 -0.046 -0.614 0.125 -0.301 0.031
H -0.955 -0.146 1.800 -0.090 0.042 -0.042 1.357 -0.875 -0.347 0.072
H 0.445 -2.257 1.802 -0.105 -0.040 0.001 0.530 -0.022 -0.017 0.027

Sum of the work: 5.391 eV. Energy above the relaxed shape: 5.072 eV

CC(=O)SCO:

12
positions, displacements, forces, work
C 1.403 -0.907 1.557 0.083 -0.052 0.057 -7.394 5.599 1.206 0.418
C 0.354 -0.446 0.351 -0.030 0.030 -0.036 2.817 -2.256 2.299 0.117
O 0.111 -1.294 -0.472 0.087 -0.036 -0.006 -0.819 0.319 -0.811 0.039
S -0.167 1.176 0.437 -0.014 -0.030 0.023 -0.280 0.922 -0.340 0.016
C -1.308 1.117 -1.011 0.003 0.021 -0.018 -1.297 -0.914 1.165 0.022
O -0.696 0.849 -2.216 -0.007 -0.007 -0.004 -1.975 6.197 -0.097 0.015
H 1.671 0.016 2.079 0.006 0.003 0.023 0.088 -0.429 0.263 -0.003
H 0.828 -1.569 2.153 0.039 -0.045 -0.023 -0.277 -0.560 0.671 0.001
H 2.141 -1.305 1.136 -0.025 0.089 0.055 6.035 -3.406 -3.432 0.321
H -1.826 2.092 -1.028 -0.024 0.028 0.012 0.338 -0.563 -0.149 0.013
H -2.030 0.291 -0.662 0.003 -0.030 0.074 0.802 1.207 -0.892 0.050
H -0.437 0.018 -2.196 -0.076 0.067 -0.029 1.961 -6.116 0.119 0.281

Sum of the work: 1.290 eV. Energy above the relaxed shape: 1.233 eV